Conformers (calculated, gas phase, atoms numbered as in the SMILES, hydrogens last, machine-learned potential, ±0.4 kJ/mol)

**O=S1(=O)CCC=C1C(F)F**

| conformer | shape | ΔE (kJ/mol) |
| --- | --- | --- |
| 1 | C6-C7-C8-F9 104° | 0.00 |
| 2 | C6-C7-C8-F9 -110° | 7.67 |

16
O=S1(=O)CCC=C1C(F)F conformer 1, 0.00 kJ/mol
O 1.83 -1.01 1.06
S 0.46 -0.57 1.17
O -0.08 -0.27 2.45
C -0.61 -1.69 0.27
C -0.70 -1.13 -1.15
C -0.34 0.33 -1.09
C 0.22 0.75 0.03
C 0.74 2.12 0.34
F -0.11 2.77 1.16
F 0.83 2.84 -0.81
H -0.18 -2.68 0.33
H -1.57 -1.66 0.78
H -0.01 -1.64 -1.82
H -1.70 -1.26 -1.56
H -0.50 0.98 -1.94
H 1.72 2.10 0.81

16
O=S1(=O)CCC=C1C(F)F conformer 2, 7.67 kJ/mol
O -0.00 -0.83 2.18
S 0.75 -0.22 1.13
O 1.93 0.54 1.43
C 1.08 -1.44 -0.14
C -0.12 -1.39 -1.09
C -0.73 -0.02 -0.96
C -0.36 0.70 0.10
C -0.85 2.07 0.44
F 0.14 2.98 0.26
F -1.23 2.13 1.73
H 1.21 -2.39 0.36
H 2.00 -1.13 -0.63
H 0.20 -1.57 -2.12
H -0.86 -2.14 -0.83
H -1.45 0.34 -1.69
H -1.70 2.36 -0.18

**O=S1(=O)CCC=C1c1ccco1**

| conformer | shape | ΔE (kJ/mol) |
| --- | --- | --- |
| 1 | C6-C7-C8-C9 -175° | 0.00 |
| 2 | C6-C7-C8-C9 7° | 14.36 |